Bonds broken and formed (computed, isolated molecules, 298.15 K, bond dissociation enthalpies in kcal/mol, machine-learned potential, ±0.5 kcal/mol):

[N-]=[N+]=Cc1ccc(S)o1 + C → CC=[N+]=[N-] + Sc1ccco1: ΔH 9.7 kcal/mol
  broken: C-C in [N-]=[N+]=Cc1ccc(S)o1 110.5, C-H in C 104.7
  formed: C-C in CC=[N+]=[N-] 86.1, C-H in Sc1ccco1 119.4

[N-]=[N+]=NC(=O)c1ccc(N)o1 + OO → [N-]=[N+]=NC(=O)c1ccc(O)o1 + NO: ΔH -19.8 kcal/mol
  broken: C-N in [N-]=[N+]=NC(=O)c1ccc(N)o1 114.0, O-O in OO 50.1
  formed: C-O in [N-]=[N+]=NC(=O)c1ccc(O)o1 120.3, N-O in NO 63.6